# Enthalpies of isomers (calculated, gas phase, 298.15 K, ±1 kJ/mol)

## C11H16O3

isomer: relative enthalpy (kJ/mol)
- CC(=O)C[C@H]1C=CCC[C@@H]1CC(=O)O: 0.0
- CC(=O)C[C@H]1C=CCC[C@H]1CC(=O)O: 6.9

## C9H11NO3

- CC(=O)O[C@H]1CC[C@@H](CC#N)C1=O: 2.1
- CC(=O)O[C@H]1CC[C@H](CC#N)C1=O: 0.0